# Proton affinities (calculated, isolated molecules, 298.15 K, ±1.9 kJ/mol)

## C=CC(C=C)S(C)=O

ion formed           atom  proton affinity (kJ/mol)
C=CC(C=C)S(C)=[OH+]  O     902

## C=CC(CC#N)S(C)=O

ion formed            atom  proton affinity (kJ/mol)
C=CC(CC#N)S(C)=[OH+]  O     882

## C=CC(CC)S(C)=O

ion formed          atom  proton affinity (kJ/mol)
C=CC(CC)S(C)=[OH+]  O     907